Calculated bonds broken and formed (isolated molecules, 298.15 K, bond dissociation enthalpies in kJ/mol, ±2 kJ/mol)

C#CCC1CCN1 + hydrogen sulfide, S -> SC1CCN1 + propyne, C#CC; broken C-C in C#CCC1CCN1 321.6, S-H in hydrogen sulfide, S 380.5; formed C-S in SC1CCN1 307.2, C-H in propyne, C#CC 382.9; ΔH 702.1 - 690.1 = 12.0 kJ/mol

CC(=O)NCC(=O)F + hydrogen, [H][H] -> O=CNCC(=O)F + methane, C; broken C-C in CC(=O)NCC(=O)F 376.1, H-H in hydrogen, [H][H] 435.4; formed C-H in O=CNCC(=O)F 399.0, C-H in methane, C 438.0; ΔH 811.5 - 837.0 = -25.5 kJ/mol

CN1CCC(S(C)(=O)=O)CC1 + hydrogen peroxide, OO -> CS(=O)(=O)O + CN1CCC(O)CC1; broken S-C in CN1CCC(S(C)(=O)=O)CC1 302.8, O-O in hydrogen peroxide, OO 209.5; formed S-O in CS(=O)(=O)O 378.3, C-O in CN1CCC(O)CC1 401.3; ΔH 512.3 - 779.6 = -267.3 kJ/mol

CC(=O)Oc1c[nH]c(Br)n1 + water, O -> Oc1c[nH]c(Br)n1 + acetic acid, CC(=O)O; broken C-O in CC(=O)Oc1c[nH]c(Br)n1 442.0, O-H in water, O 496.4; formed C-O in Oc1c[nH]c(Br)n1 490.8, O-H in acetic acid, CC(=O)O 457.3; ΔH 938.4 - 948.1 = -9.7 kJ/mol